**Bonds broken and formed (calculated, isolated molecules, 298.15 K, bond dissociation enthalpies in kJ/mol, ±3 kJ/mol)**

O=C(O)c1cccc(C=CCCO)c1 + CCl (chloromethane) → Cc1cccc(C(=O)O)c1 + OCCC=CCl: ΔH 8.6 kJ/mol
  broken: C-C in O=C(O)c1cccc(C=CCCO)c1 490.6, C-Cl in CCl (chloromethane) 349.7
  formed: C-C in Cc1cccc(C(=O)O)c1 433.9, C-Cl in OCCC=CCl 397.8

O=C(OCc1ccccc1)c1cccc(F)c1 + O (water) → O=C(O)OCc1ccccc1 + Fc1ccccc1 (fluorobenzene): ΔH 5.7 kJ/mol
  broken: C-C in O=C(OCc1ccccc1)c1cccc(F)c1 448.4, O-H in O (water) 496.4
  formed: C-O in O=C(O)OCc1ccccc1 466.5, C-H in Fc1ccccc1 (fluorobenzene) 472.6